Calculated geometry (gas phase, Å, at the energy minimum)

33
C10H16F3NO2S
H 2.553 -1.543 1.910
H 2.222 -0.081 -0.050
C -1.122 2.998 -1.053
C -0.487 -2.236 -2.575
H 0.776 -1.946 0.557
F -1.614 1.251 0.996
H -2.351 0.848 -2.076
H 2.222 1.339 0.996
S 0.161 -0.652 -2.017
H 0.217 0.494 2.163
C -0.008 -1.364 1.042
H -0.227 -1.820 2.004
H -1.394 -2.114 -3.162
O 2.383 0.021 3.263
O -1.171 3.144 -2.242
N -1.200 -1.396 0.191
H -2.797 -0.841 -1.853
H -3.156 0.327 -0.580
F 0.426 2.946 0.655
F 0.997 1.981 -1.221
H 0.287 -2.666 -3.207
H -1.830 3.464 -0.354
H -2.031 -1.254 0.755
C -1.084 -0.265 -0.720
H -0.674 -2.882 -1.723
C 0.447 0.112 1.170
C 1.947 0.288 0.939
C -0.513 0.841 0.216
C -0.024 2.165 -0.372
H 2.913 -0.428 3.922
C 2.749 -0.469 1.977
C -2.432 0.048 -1.345
H 3.814 -0.309 1.793

Structure: CS[C@@]1(C)NC[C@@H](CCO)[C@@]1(F)C(F)(F)C=O

33
C10H16F3NO2S
H 2.557 0.468 -0.664
H 0.831 -0.040 0.822
C -1.493 1.331 -2.439
C 0.764 -0.620 -0.095
C 0.588 2.489 0.968
H 1.473 2.320 0.357
N 0.843 1.032 -1.806
H 0.796 -0.993 2.823
H -1.181 2.244 -2.941
O -0.949 0.087 2.422
H 0.611 3.510 1.339
F -2.958 -0.187 -0.389
C -1.789 0.264 1.571
H -1.479 0.511 -3.152
H -0.170 -2.622 1.823
C -1.813 -0.529 0.254
H 2.247 -2.130 0.050
C 1.169 -2.060 0.211
H -2.504 1.465 -2.063
H 2.012 -0.710 -1.862
H -2.676 0.889 1.726
H 1.358 -3.490 1.789
C 1.674 0.035 -1.139
C -0.502 1.038 -1.321
C 0.897 -2.514 1.640
H 0.697 -2.746 -0.494
H 1.247 1.939 -1.969
S -0.893 2.352 -0.041
O 1.474 -1.634 2.593
F -1.940 -1.840 0.582
F -0.841 -1.284 -1.714
H 0.571 1.797 1.809
C -0.623 -0.370 -0.691

Structure: CS[C@@]1(C)NC[C@H](CCO)[C@@]1(F)C(F)(F)C=O

21
C8H11NS
H -0.544 1.352 -1.703
S -1.684 -0.991 -0.195
H 0.602 -1.047 1.639
C -2.183 -0.093 1.282
H 1.849 -0.176 0.719
H 2.355 -2.346 -0.351
H -1.533 -0.327 2.123
H 1.460 -0.724 -2.009
C 0.704 -1.278 -1.453
H -2.192 0.980 1.105
C 0.324 2.074 0.067
C 0.183 3.455 -0.272
H 0.712 -2.922 -0.007
H 0.776 1.855 1.024
C -0.000 -0.347 -0.430
C -0.084 1.098 -0.754
H 0.064 -1.816 -2.149
C 1.313 -2.055 -0.266
N 0.075 4.580 -0.529
C 0.995 -0.849 0.644
H -3.192 -0.424 1.515

Structure: CSC1(/C=C/C#N)CCC1

28
C8H14F2N2OS
H 0.393 1.445 2.136
O -2.225 1.414 -3.544
C 2.548 -0.257 2.333
H -0.701 -0.313 -3.054
H -2.779 2.194 -3.472
H -2.880 -0.449 0.979
C -2.877 -0.979 0.030
H -0.114 -0.230 1.935
H 1.396 -1.818 0.501
H 2.831 -1.125 -0.266
C 1.815 -0.907 0.055
C -0.372 0.988 0.180
H -3.210 -0.317 -0.768
S -1.246 -1.645 -0.347
H -1.407 1.237 0.404
N -1.733 1.269 -2.238
C -0.928 0.286 -2.175
H 1.121 -1.162 -1.852
N 1.064 -0.467 -1.119
F 3.830 -0.604 2.031
C -0.317 -0.113 -0.871
F 2.619 0.752 3.243
H 0.076 1.874 -0.272
H 2.361 1.062 0.699
H -3.551 -1.830 0.094
H 2.080 -1.113 2.821
C 0.388 0.607 1.441
C 1.819 0.201 1.099

Structure: CS[C@@]1(/C=N/O)CC[C@@H](C(F)F)CN1

28
C8H14F2N2OS
N -1.131 -0.311 0.185
H 0.718 3.311 0.895
H -0.464 0.102 -2.388
C 0.709 1.427 -1.163
H 1.592 1.377 -0.517
O 2.274 -1.841 2.083
C -0.133 3.326 0.213
H 1.222 -0.389 -2.228
C -0.823 1.004 0.751
H -2.124 -2.986 0.384
F 0.150 4.209 -0.782
S -0.585 -2.438 -1.395
H 0.952 2.091 -1.992
H 2.080 -1.851 3.023
H 0.005 0.964 1.471
H -1.368 -4.398 -0.366
C -0.467 1.976 -0.363
H -1.389 -0.931 0.942
C 0.374 0.038 -1.692
H 2.090 -1.544 -0.250
H -0.444 -3.435 0.799
C -1.188 -3.392 0.006
C -0.038 -0.905 -0.561
N 1.065 -1.392 1.527
H -1.331 2.106 -1.019
H -1.710 1.347 1.280
C 1.163 -1.293 0.262
F -1.199 3.830 0.894

Structure: CS[C@@]1(/C=N/O)CC[C@H](C(F)F)CN1

28
C8H14F2N2OS
C -0.202 -1.367 -2.870
H 1.186 -0.995 1.407
H -1.309 2.041 0.130
C 1.817 2.347 1.722
C -0.513 1.356 -0.161
H -2.356 0.309 1.311
H 0.568 -2.098 -3.120
C -0.931 0.515 -1.365
F -1.351 -2.053 -2.617
C -1.419 -0.182 1.548
S 0.434 1.453 2.457
H 1.070 0.058 -2.003
H 1.341 -1.991 -0.693
H 2.415 1.662 1.125
H -0.698 -2.602 3.132
C 0.169 -0.485 -1.706
H 2.412 2.715 2.554
H 1.485 3.189 1.122
H -0.360 -1.942 -0.213
C 0.506 -1.322 -0.480
C -0.144 0.469 1.031
O -0.388 -1.872 2.592
F -0.432 -0.613 -3.980
H 0.361 1.951 -0.424
H -1.850 -0.032 -1.142
H -1.138 1.159 -2.219
N -1.588 -1.232 2.253
N 0.915 -0.438 0.609

Structure: CS[C@@]1(/C=N\O)CC[C@H](C(F)F)CN1